Electron affinities of radicals (computed, gas phase, 298.15 K, ±1.7 kJ/mol):

radical: anion | electron affinity (kJ/mol)
- [O]C(=O)CO: O=C([O-])CO | 383.8
- O=C(O)[CH]O: O=C(O)[CH-]O | 122.4
- CS(=O)(=O)[CH]BC1CC1: CS(=O)(=O)[CH-]BC1CC1 | 303.8